## Computed vibrations (gas phase, harmonic)

### C#C[C@@H]1C[C@@H](C)[C@@H]2C[C@@H](C(=O)OC3CCCCC3)C[C@]12[Si](C)(C)C, C21H34O2Si

Harmonic vibrations (cm^-1): 7, 29, 33, 54, 63, 74, 80, 95, 103, 108, 142, 153, 157, 160, 178, 187, 196, 199, 202, 228, 231, 240, 244, 260, 261, 274, 296, 346, 350, 361, 377, 402, 424, 439, 443, 468, 494, 517, 532, 592, 611, 636, 640, 642, 679, 681, 695, 700, 748, 762, 766, 778, 802, 807, 820, 828, 837, 855, 861, 861, 864, 880, 905, 909, 917, 922, 945, 948, 964, 977, 1000, 1016, 1026, 1036, 1048, 1061, 1073, 1076, 1092, 1095, 1108, 1125, 1131, 1145, 1156, 1186, 1197, 1209, 1225, 1236, 1245, 1267, 1280, 1286, 1286, 1290, 1291, 1294, 1296, 1297, 1305, 1315, 1334, 1341, 1346, 1351, 1359, 1368, 1372, 1386, 1387, 1400, 1401, 1405, 1414, 1427, 1458, 1459, 1460, 1470, 1471, 1476, 1489, 1490, 1493, 1495, 1496, 1501, 1502, 1504, 1506, 1514, 1776, 2160, 3004, 3018, 3020, 3023, 3024, 3024, 3025, 3025, 3027, 3028, 3031, 3034, 3039, 3045, 3046, 3066, 3079, 3082, 3083, 3085, 3092, 3096, 3097, 3101, 3102, 3104, 3105, 3106, 3107, 3108, 3108, 3110, 3113, 3460
Zero-point energy: 319.6 kcal/mol
Entropy at 298.15 K (vibrations below 60 cm^-1 counted as 60): 729.4 J/(mol K)
Rotational constants (GHz): 0.405, 0.106, 0.101

### C#C[C@@H]1C[C@H](C)[C@@H]2C[C@@H](C(=O)OC3CCCCC3)C[C@]12[Si](C)(C)C, C21H34O2Si

Harmonic vibrations (cm^-1): 7, 25, 34, 46, 57, 76, 84, 93, 105, 124, 137, 155, 162, 171, 174, 183, 188, 194, 208, 226, 229, 240, 252, 261, 279, 289, 318, 342, 350, 359, 374, 405, 443, 444, 455, 469, 501, 508, 534, 562, 596, 623, 639, 641, 649, 681, 696, 699, 732, 761, 767, 776, 797, 802, 812, 820, 849, 860, 861, 864, 875, 898, 907, 909, 922, 935, 938, 945, 963, 982, 997, 1017, 1036, 1043, 1049, 1068, 1073, 1075, 1095, 1098, 1101, 1118, 1131, 1152, 1162, 1183, 1186, 1212, 1225, 1227, 1258, 1276, 1280, 1282, 1287, 1289, 1291, 1296, 1296, 1301, 1314, 1326, 1340, 1343, 1352, 1358, 1362, 1368, 1372, 1384, 1386, 1387, 1401, 1406, 1415, 1426, 1457, 1459, 1462, 1469, 1472, 1477, 1489, 1493, 1493, 1496, 1500, 1501, 1506, 1507, 1514, 1517, 1777, 2166, 3009, 3017, 3020, 3023, 3023, 3023, 3027, 3027, 3030, 3031, 3034, 3036, 3045, 3045, 3052, 3064, 3080, 3082, 3084, 3086, 3092, 3097, 3101, 3102, 3103, 3104, 3105, 3106, 3107, 3107, 3109, 3111, 3118, 3463
Zero-point energy: 319.8 kcal/mol
Entropy at 298.15 K (vibrations below 60 cm^-1 counted as 60): 727.0 J/(mol K)
Rotational constants (GHz): 0.393, 0.107, 0.102

### C#C[C@@H]1C[C@@H](C)CC[C@H]1O, C9H14O

Harmonic vibrations (cm^-1): 93, 122, 130, 205, 238, 254, 312, 365, 374, 391, 405, 454, 470, 524, 541, 644, 656, 659, 781, 816, 874, 930, 937, 978, 1007, 1014, 1052, 1077, 1090, 1124, 1140, 1156, 1188, 1239, 1256, 1293, 1310, 1316, 1349, 1363, 1374, 1381, 1392, 1401, 1420, 1445, 1489, 1491, 1505, 1511, 1516, 2164, 2978, 3021, 3029, 3035, 3042, 3046, 3049, 3076, 3085, 3099, 3109, 3115, 3459, 3802
Zero-point energy: 133.2 kcal/mol
Entropy at 298.15 K (vibrations below 60 cm^-1 counted as 60): 404.5 J/(mol K)
Rotational constants (GHz): 1.983, 1.056, 0.797

### C#C[C@@H]1C[C@H](C)CC[C@H]1O, C9H14O

Harmonic vibrations (cm^-1): 97, 116, 126, 231, 244, 256, 281, 328, 374, 389, 409, 429, 460, 528, 530, 613, 644, 657, 787, 844, 875, 925, 939, 981, 1010, 1029, 1064, 1089, 1105, 1134, 1140, 1158, 1201, 1250, 1262, 1294, 1303, 1312, 1338, 1353, 1361, 1388, 1394, 1407, 1415, 1445, 1488, 1496, 1503, 1506, 1507, 2165, 2982, 3001, 3015, 3023, 3029, 3034, 3040, 3074, 3082, 3098, 3103, 3110, 3460, 3802
Zero-point energy: 133.0 kcal/mol
Entropy at 298.15 K (vibrations below 60 cm^-1 counted as 60): 406.4 J/(mol K)
Rotational constants (GHz): 2.026, 1.000, 0.706